# Proton affinities (computed, gas phase, 298.15 K, machine-learned potential, ±0.5 kcal/mol)

## CCP

| ion formed | atom | proton affinity (kcal/mol) |
| --- | --- | --- |
| CC[PH3+] | P | 206.2 |

## C[Si](C)(C)OB(O)c1cccs1

| ion formed | atom | proton affinity (kcal/mol) |
| --- | --- | --- |
| C[Si](C)(C)[OH+]B(O)c1cccs1 | O | 199.6 |
| C[Si](C)(C)OB([OH2+])c1cccs1 | O | 189.9 |

## C=NOC(=O)CN(C)C

| ion formed | atom | proton affinity (kcal/mol) |
| --- | --- | --- |
| C=NOC(=O)C[NH+](C)C | N | 230.2 |
| C=[NH+]OC(=O)CN(C)C | N | 204.3 |